**Enthalpies of isomers, calculated (isolated molecules, 298.15 K)**

C7H7BrO (±0.8 kJ/mol)

isomer,ΔH relative to the lowest isomer listed (kJ/mol)
C/C(=C\Br)c1ccco1,0.0
C/C(=C/Br)c1ccco1,7.1

C7H12O2 (±1.7 kJ/mol)

isomer,ΔH relative to the lowest isomer listed (kJ/mol)
CC(=O)C[C@@H](C)CC=O,0.0
C[C@@H](CC=O)CCC=O,29.1
C=CCC[C@@H](O)CC=O,70.0
C[C@@H](CC=O)C[C@@H]1CO1,121.8
CC#C[C@@H](CO)CCO,157.7

C7H13NO3S (±0.9 kJ/mol)

isomer,ΔH relative to the lowest isomer listed (kJ/mol)
CS(=O)(=O)C/C(=N\O)C1CCC1,0.0
CS(=O)(=O)C/C(=N/O)C1CCC1,3.7

C6H8N2 (±0.8 kJ/mol)

isomer,ΔH relative to the lowest isomer listed (kJ/mol)
C=CC/N=C/CC#N,0.0
C=CC/N=C\CC#N,14.2

C14H21N3S2 (±3 kJ/mol)

isomer,ΔH relative to the lowest isomer listed (kJ/mol)
c1ccc(NC[C@@H]2SCSC[C@H]3CCNC[C@@H]32)nc1,0.0
NNc1cccc(CS[C@@H]2CC[C@@H]3SCNC[C@H]32)c1,66.0
CN(c1cccnc1)[C@@]12CCNCS[C@@H]1CCSC2,72.3
c1cc2c(nn1)C[C@@H](SC[C@@H]1CCCCNC1)SC2,103.1

C7H13NO4Si (±1 kJ/mol)

isomer,ΔH relative to the lowest isomer listed (kJ/mol)
C[Si](C)(C)/C(O)=C/C(=O)C[N+](=O)[O-],0.0
C[Si](C)(C)/C(O)=C\C(=O)C[N+](=O)[O-],30.7

C4H5F3N4OS (±2 kJ/mol)

isomer,ΔH relative to the lowest isomer listed (kJ/mol)
COc1nsnc1NNC(F)(F)F,0.0
OC[C@@H](Sc1nnn[nH]1)C(F)(F)F,36.8

C10H10N2O (±2 kJ/mol)

isomer,ΔH relative to the lowest isomer listed (kJ/mol)
Cc1cccc(NC(=O)CC#N)c1,0.0
NCc1nc(-c2ccccc2)co1,57.8
CCOc1cc2ccccc2nn1,129.4
[N-]=[N+]=CC(=O)CCc1ccccc1,163.9
C#CCNC(=O)Cc1ccncc1,184.8